Calculated positions (Å), relaxed molecules. Atoms in the order of the SMILES, hydrogens last

CC(=O)NC(NC(C)=O)c1ccccc1

Double bonds: C2=O3, C7=O9
Aromatic bonds: C10:C11, C10:C15, C11:C12, C12:C13, C13:C14, C14:C15

atom	x (Å)	y (Å)	z (Å)
C1	2.653	-0.012	-2.416
C2	1.525	-0.244	-1.443
O3	1.060	-1.352	-1.238
N4	1.055	0.863	-0.804
C5	-0.152	0.799	0.006
N6	-1.260	0.226	-0.720
C7	-1.915	0.985	-1.647
C8	-2.898	0.244	-2.516
O9	-1.725	2.185	-1.756
C10	0.055	0.082	1.327
C11	-1.057	-0.316	2.069
C12	-0.899	-0.918	3.311
C13	0.374	-1.129	3.828
C14	1.485	-0.730	3.095
C15	1.326	-0.125	1.852
H16	2.282	-0.194	-3.424
H17	3.061	0.994	-2.362
H18	3.439	-0.736	-2.215
H19	1.312	1.764	-1.167
H20	-0.426	1.834	0.200
H21	-1.232	-0.773	-0.845
H22	-3.834	0.796	-2.528
H23	-3.074	-0.774	-2.180
H24	-2.509	0.223	-3.533
H25	-2.049	-0.155	1.670
H26	-1.770	-1.223	3.873
H27	0.499	-1.602	4.792
H28	2.479	-0.892	3.486
H29	2.194	0.179	1.286

CS/C=C\P

Double bond: C3=C4

atom	x (Å)	y (Å)	z (Å)
C1	-2.409	0.279	0.009
S2	-0.827	0.037	-0.819
C3	0.244	0.152	0.556
C4	1.528	-0.223	0.517
P5	2.302	-1.072	-0.889
H6	-3.169	0.285	-0.766
H7	-2.611	-0.533	0.703
H8	-2.426	1.233	0.530
H9	-0.185	0.592	1.450
H10	2.129	-0.088	1.407
H11	1.857	-0.210	-1.917
H12	3.565	-0.452	-0.781

C(=Cc1ccco1)=Cc1cccs1

Double bonds: C1=C2, C1=C8
Aromatic bonds: C3:C4, C3:O7, C4:C5, C5:C6, C6:O7, C9:C10, C9:S13, C10:C11, C11:C12, C12:S13

atom	x (Å)	y (Å)	z (Å)
C1	0.915	-0.741	0.474
C2	0.585	-1.777	-0.261
C3	-0.772	-2.234	-0.475
C4	-1.275	-3.261	-1.216
C5	-2.694	-3.218	-1.048
C6	-2.940	-2.173	-0.221
O7	-1.781	-1.561	0.141
C8	1.231	0.311	1.193
C9	1.325	1.672	0.684
C10	1.642	2.796	1.405
C11	1.636	3.977	0.618
C12	1.317	3.728	-0.687
S13	1.021	2.063	-0.965
H14	1.359	-2.350	-0.759
H15	-0.702	-3.954	-1.805
H16	-3.427	-3.873	-1.482
H17	-3.839	-1.751	0.188
H18	1.435	0.186	2.252
H19	1.866	2.766	2.461
H20	1.859	4.962	0.999
H21	1.241	4.432	-1.498

CC(=O)Nc1ccc(C(F)(F)F)cc1

Double bond: C2=O3
Aromatic bonds: C5:C6, C5:C14, C6:C7, C7:C8, C8:C13, C13:C14

atom	x (Å)	y (Å)	z (Å)
C1	2.372	0.669	-3.367
C2	1.502	1.019	-2.184
O3	1.276	2.165	-1.856
N4	1.024	-0.078	-1.506
C5	0.234	-0.116	-0.349
C6	-0.094	-1.379	0.152
C7	-0.873	-1.506	1.288
C8	-1.333	-0.367	1.941
C9	-2.214	-0.502	3.142
F10	-3.510	-0.597	2.803
F11	-2.108	0.546	3.966
F12	-1.924	-1.599	3.853
C13	-1.009	0.889	1.446
C14	-0.228	1.027	0.306
H15	3.392	0.503	-3.022
H16	2.373	1.509	-4.052
H17	2.030	-0.227	-3.883
H18	1.277	-0.974	-1.882
H19	0.266	-2.268	-0.351
H20	-1.115	-2.486	1.671
H21	-1.360	1.774	1.955
H22	0.027	2.000	-0.075